**Computed bond lengths and angles (gas phase, atoms numbered as in the SMILES, hydrogens last)**

**CCO[C@@]1(O)[C@@H](F)[C@H](CCc2nnco2)[C@@H]1OC[Si](C)(C)C**

bond	length (Å)
C1-C2	1.508
C2-O3	1.430
O3-C4	1.381
C4-O5	1.395
C4-C6	1.549
C6-F7	1.381
C6-C8	1.542
C8-C9	1.517
C9-C10	1.523
C10-C11	1.483
C11:N12	1.288
N12:N13	1.406
N13:C14	1.283
C14:O15	1.354
C8-C16	1.560
C16-O17	1.403
O17-C18	1.440
C18-Si19	1.903
Si19-C20	1.869
Si19-C21	1.864
Si19-C22	1.866
C16-C4	1.539
O15:C11	1.362

angle	value (degrees)
C1-C2-O3	107.4
C2-O3-C4	113.8
O3-C4-O5	113.6
O3-C4-C6	119.0
O3-C4-C16	113.7
O5-C4-C6	108.0
O5-C4-C16	110.7
C6-C4-C16	89.4
C4-C6-F7	112.0
C4-C6-C8	89.2
F7-C6-C8	111.3
C6-C8-C9	114.6
C6-C8-C16	88.8
C9-C8-C16	116.0

**CCO[C@@]1(O)C[C@@H](/N=C/c2nccs2)CCS1**

bond	length (Å)
C1-C2	1.509
C2-O3	1.428
O3-C4	1.399
C4-O5	1.404
C4-C6	1.520
C6-C7	1.528
C7-N8	1.454
N8=C9	1.271
C9-C10	1.459
C10:N11	1.307
N11:C12	1.369
C12:C13	1.365
C13:S14	1.709
C7-C15	1.524
C15-C16	1.520
C16-S17	1.808
S17-C4	1.823
S14:C10	1.725

angle	value (degrees)
C1-C2-O3	107.2
C2-O3-C4	115.7
O3-C4-O5	111.5
O3-C4-C6	113.5
O3-C4-S17	101.6
O5-C4-C6	106.7
O5-C4-S17	111.5
C6-C4-S17	112.1
C4-C6-C7	113.5
C6-C7-N8	107.4
C6-C7-C15	112.5
N8-C7-C15	108.5
C7-N8-C9	117.3
N8-C9-C10	120.7

**CCO[C@@]1(O)C[C@@H](/N=C\c2nccs2)CCS1**

bond	length (Å)
C1-C2	1.509
C2-O3	1.424
O3-C4	1.392
C4-O5	1.406
C4-C6	1.516
C6-C7	1.528
C7-N8	1.454
N8=C9	1.273
C9-C10	1.474
C10:N11	1.314
N11:C12	1.363
C12:C13	1.365
C13:S14	1.705
C7-C15	1.524
C15-C16	1.518
C16-S17	1.811
S17-C4	1.839
S14:C10	1.731

angle	value (degrees)
C1-C2-O3	107.1
C2-O3-C4	116.6
O3-C4-O5	112.7
O3-C4-C6	105.9
O3-C4-S17	108.6
O5-C4-C6	107.6
O5-C4-S17	110.1
C6-C4-S17	111.9
C4-C6-C7	113.9
C6-C7-N8	107.8
C6-C7-C15	112.1
N8-C7-C15	107.7
C7-N8-C9	122.0
N8-C9-C10	132.6

**CCO[C@@]1(O)C[C@H](/N=C/c2nccs2)CCS1**

bond	length (Å)
C1-C2	1.509
C2-O3	1.423
O3-C4	1.399
C4-O5	1.396
C4-C6	1.515
C6-C7	1.526
C7-N8	1.454
N8=C9	1.270
C9-C10	1.460
C10:N11	1.307
N11:C12	1.369
C12:C13	1.365
C13:S14	1.709
C7-C15	1.526
C15-C16	1.521
C16-S17	1.809
S17-C4	1.840
S14:C10	1.725

angle	value (degrees)
C1-C2-O3	107.5
C2-O3-C4	116.2
O3-C4-O5	112.9
O3-C4-C6	106.3
O3-C4-S17	111.7
O5-C4-C6	107.7
O5-C4-S17	107.6
C6-C4-S17	110.7
C4-C6-C7	112.9
C6-C7-N8	107.6
C6-C7-C15	112.4
N8-C7-C15	108.2
C7-N8-C9	117.3
N8-C9-C10	120.7

**CCO[C@@]1(O)C[C@H](/N=C\c2nccs2)CCS1**

bond	length (Å)
C1-C2	1.512
C2-O3	1.435
O3-C4	1.382
C4-O5	1.399
C4-C6	1.523
C6-C7	1.534
C7-N8	1.464
N8=C9	1.273
C9-C10	1.471
C10:N11	1.309
N11:C12	1.365
C12:C13	1.367
C13:S14	1.702
C7-C15	1.529
C15-C16	1.520
C16-S17	1.807
S17-C4	1.856
S14:C10	1.734

angle	value (degrees)
C1-C2-O3	110.3
C2-O3-C4	115.8
O3-C4-O5	109.4
O3-C4-C6	106.8
O3-C4-S17	107.7
O5-C4-C6	112.4
O5-C4-S17	110.9
C6-C4-S17	109.5
C4-C6-C7	114.8
C6-C7-N8	108.3
C6-C7-C15	113.1
N8-C7-C15	108.0
C7-N8-C9	122.5
N8-C9-C10	130.3

**CCO[C@@]1(O)C[C@@H]1C(=O)C[P@@](CC#N)c1ncns1**

bond	length (Å)
C1-C2	1.507
C2-O3	1.430
O3-C4	1.379
C4-O5	1.376
C4-C6	1.476
C6-C7	1.538
C7-C8	1.477
C8=O9	1.220
C8-C10	1.510
C10-P11	1.847
P11-C12	1.869
C12-C13	1.452
C13#N14	1.157
P11-C15	1.824
C15:N16	1.316
N16:C17	1.363
C17:N18	1.313
N18:S19	1.645
C7-C4	1.517
S19:C15	1.716

angle	value (degrees)
C1-C2-O3	107.6
C2-O3-C4	112.6
O3-C4-O5	115.3
O3-C4-C6	119.0
O3-C4-C7	112.3
O5-C4-C6	116.3
O5-C4-C7	121.9
C6-C4-C7	61.8
C4-C6-C7	60.4
C6-C7-C8	122.5
C6-C7-C4	57.8
C8-C7-C4	123.7
C7-C8-O9	120.2
C7-C8-C10	120.1